Bonds broken and formed (calculated, isolated molecules, 298.15 K, bond dissociation enthalpies in kJ/mol, ±1.9 kJ/mol):

N#CCC(N)CC=O + hydrogen ([H][H]) → ammonia (N) + N#CCCCC=O
Broken: N-C in N#CCC(N)CC=O 368.2, H-H in hydrogen ([H][H]) 435.4
Formed: N-H in ammonia (N) 448.6, C-H in N#CCCCC=O 421.6
ΔH = 803.6 - 870.2 = -66.6 kJ/mol